# Enthalpies of isomers (computed, isolated molecules, 298.15 K)

## C8H5F6N3O2 (±0.3 kcal/mol)

| isomer | ΔH relative to the lowest isomer listed (kcal/mol) |
| --- | --- |
| Nc1cc(C(F)(F)F)c(/C=N\O)c(OC(F)(F)F)n1 | 0.1 |
| Nc1cc(C(F)(F)F)c(/C=N/O)c(OC(F)(F)F)n1 | 0.0 |

## C12H17N3 (±0.7 kcal/mol)

| isomer | ΔH relative to the lowest isomer listed (kcal/mol) |
| --- | --- |
| CC(C)[C@](N)(C#N)Cc1ccc(N)cc1 | 0.0 |
| N#CN1CC[C@H](CCCc2ccc[nH]2)C1 | 23.0 |
| CN(C)c1cc2cccc(N(C)C)c2[nH]1 | 18.4 |
| Cc1ccc([C@](N)(C#N)CN(C)C)cc1 | 18.1 |
| C[C@H]1C[C@@](C)(/C=N/c2cccnc2)CN1 | 19.4 |